**Computed bond dissociation enthalpies of C#CN1CCOC(C(C)=O)C1 (isolated molecules, 298.15 K, ±0.5 kcal/mol)**

bond: radicals formed | bond dissociation enthalpy (kcal/mol)
- C-H: [C]#CN1CCOC(C(C)=O)C1 + [H] | 114.6
- C-N: [C]#C + CC(=O)C1C[N]CCO1 | 114.2
- C-H: C#CN1C[CH]OC(C(C)=O)C1 + [H] | 97.9
- C-H: C#CN1CCOC(C([CH2])=O)C1 + [H] | 95.6
- C-H: C#CN1[CH]COC(C(C)=O)C1 + [H] | 94.4
- C-H: C#CN1[CH]C(C(C)=O)OCC1 + [H] | 94.3
- C-C: C#CN1CCOC([C]=O)C1 + [CH3] | 86.8
- C-H: C#CN1CCO[C](C(C)=O)C1 + [H] | 85.6
- C-C: C#CN1C[CH]OCC1 + C[C]=O | 81.0